**Isomers of C12H11NO4, calculated (gas phase, 298.15 K, ±1.1 kJ/mol)**

isomer: ΔH relative to the lowest isomer listed (kJ/mol)
- O=C(/C=C\c1ccc([N+](=O)[O-])cc1)C[C@@H]1CO1: 22
- O=C(/C=C/c1ccc([N+](=O)[O-])cc1)C[C@@H]1CO1: 0